**Stick-man of single atoms of Br and K, K10Br10, computed**

Start (Å):
Br (3.66, -0.05, 0.02); K (1.87, 3.07, 0.01); Br (-1.73, 3.17, 0.07); K (-3.67, -0.06, 0.01); Br (-1.80, -3.22, 0.00); K (1.77, -3.14, -0.02); Br (-0.07, -7.25, 0.10); K (-0.01, -11.04, 0.04); Br (0.03, -14.63, 0.06); K (-8.51, -6.42, 0.01); Br (-4.76, -6.81, -0.08); K (2.27, -5.76, -0.03); Br (5.42, -3.73, -0.04); K (8.57, -1.66, -0.02); Br (-6.06, -24.31, -0.05); K (-4.36, -21.62, -0.08); Br (-2.62, -18.80, -0.03); K (2.54, -18.77, -0.04); Br (4.25, -21.77, 0.03); K (5.98, -24.41, -0.11)

Relaxed: K10Br10
Energy released: 14.7 eV, ±2%

Heated to 2200 K, 1.5 ps at each temperature: K6Br6 and K4Br4